Computed bonds broken and formed (gas phase, 298.15 K, bond dissociation enthalpies in kJ/mol, ±2 kJ/mol):

CCNC(=O)OCC1CC1 + CCl (chloromethane) → CC(=O)OCC1CC1 + CCNCl: ΔH 131.5 kJ/mol
  broken: C-N in CCNC(=O)OCC1CC1 424.4, C-Cl in CCl (chloromethane) 349.7
  formed: C-C in CC(=O)OCC1CC1 392.8, N-Cl in CCNCl 249.8